Isomers (calculated, gas phase, 298.15 K):

**C13H20N6O4S (±0.3 kcal/mol)**

{"isomer": "C#CN[C@]1(N(C)c2nnc(S(C)(=O)=O)[nH]2)CC[C@H](CC(N)=O)OC1", "relative_enthalpy_kcal_per_mol": 0.0}
{"isomer": "C#CN[C@]1(N(C)c2nnc(S(C)(=O)=O)[nH]2)CC[C@@H](CC(N)=O)OC1", "relative_enthalpy_kcal_per_mol": 0.2}

**C7H10NP (±0.4 kcal/mol)**

{"isomer": "N[P@H]Cc1ccccc1", "relative_enthalpy_kcal_per_mol": 0.0}
{"isomer": "C[P@H]c1ccc(N)cc1", "relative_enthalpy_kcal_per_mol": 6.1}
{"isomer": "CP(C)c1ccccn1", "relative_enthalpy_kcal_per_mol": 7.8}
{"isomer": "CP(C)c1ccncc1", "relative_enthalpy_kcal_per_mol": 8.6}
{"isomer": "CP(C)c1cccnc1", "relative_enthalpy_kcal_per_mol": 8.7}
{"isomer": "Nc1ccc(CP)cc1", "relative_enthalpy_kcal_per_mol": 9.1}
{"isomer": "NC[P@H]c1ccccc1", "relative_enthalpy_kcal_per_mol": 14.7}
{"isomer": "CP(C)C=C=CCC#N", "relative_enthalpy_kcal_per_mol": 46.7}
{"isomer": "C#C/C=C\\C=N\\P(C)C", "relative_enthalpy_kcal_per_mol": 59.2}
{"isomer": "CP(C)[C@H]1C=C1CC#N", "relative_enthalpy_kcal_per_mol": 68.4}
{"isomer": "C#C/N=C/C=C/P(C)C", "relative_enthalpy_kcal_per_mol": 70.6}

**C14H26N2O (±0.3 kcal/mol)**

{"isomer": "CC(=O)[C@H]1CC[C@@H](CNC2CCCCCC2)N1", "relative_enthalpy_kcal_per_mol": 0.0}
{"isomer": "CC(=O)[C@H]1CC[C@H](CNC2CCCCCC2)N1", "relative_enthalpy_kcal_per_mol": 1.8}

**C16H13Cl (±0.7 kcal/mol)**

{"isomer": "C=C(/C=C/c1ccc(Cl)cc1)c1ccccc1", "relative_enthalpy_kcal_per_mol": 0.0}
{"isomer": "Clc1ccc([C@H]2C=C(c3ccccc3)C2)cc1", "relative_enthalpy_kcal_per_mol": 9.6}

**C11H10N6O5S (±1 kcal/mol)**

{"isomer": "COC(=O)/C(=N\\O)c1ccc(C(=O)N(CO)c2cnsn2)nn1", "relative_enthalpy_kcal_per_mol": 0.0}
{"isomer": "CC(=O)N/C(=N/O)[C@]12c3nnsc3C[C@@]1(C)O[C@]2(C#N)[N+](=O)[O-]", "relative_enthalpy_kcal_per_mol": 74.4}

**C12H16O (±0.2 kcal/mol)**

{"isomer": "CC(C)C/C=C/c1cccc(O)c1", "relative_enthalpy_kcal_per_mol": 0.0}
{"isomer": "CC(C)C/C=C\\c1cccc(O)c1", "relative_enthalpy_kcal_per_mol": 2.0}